Computed dissociation curves (gas phase, molecules kept rigid in the shapes that they have in contact, zero with the same shapes far apart, machine-learned potential, ±0.4 kJ/mol):

**O=C(O)/C=C/[SiH3] and CC(C)=O, H···O**

| distance (Å) | interaction energy (kJ/mol) |
| --- | --- |
| 1.33 | -13 |
| 1.53 | -40 |
| 1.73 | -46 |
| 1.93 | -43 |
| 2.13 | -37 |
| 2.43 | -28 |
| 2.73 | -20 |
| 3.23 | -12 |
| 3.73 | -8 |
| 4.73 | -3 |
| 5.73 | -2 |
| 7.73 | -1 |

**O=C=C/C=C/Br and c1ccoc1, C···C**

| distance (Å) | interaction energy (kJ/mol) |
| --- | --- |
| 3.14 | -10 |
| 3.34 | -16 |
| 3.54 | -18 |
| 3.74 | -17 |
| 3.94 | -15 |
| 4.24 | -12 |
| 4.54 | -9 |
| 5.04 | -6 |
| 5.54 | -4 |
| 6.54 | -2 |
| 7.54 | -1 |
| 9.54 | 0 |

**CSC/C=N/O and C1CO1, C···O**

| distance (Å) | interaction energy (kJ/mol) |
| --- | --- |
| 2.56 | -8 |
| 2.76 | -18 |
| 2.96 | -20 |
| 3.16 | -19 |
| 3.36 | -17 |
| 3.66 | -13 |
| 3.96 | -9 |
| 4.46 | -6 |
| 4.96 | -3 |
| 5.96 | -1 |
| 6.96 | -1 |
| 8.96 | 0 |

**C=C=C[N+](=O)[O-] and CF, C···C**

| distance (Å) | interaction energy (kJ/mol) |
| --- | --- |
| 3.18 | -9 |
| 3.38 | -15 |
| 3.58 | -17 |
| 3.78 | -16 |
| 3.98 | -14 |
| 4.28 | -11 |
| 4.58 | -9 |
| 5.08 | -6 |
| 5.58 | -4 |
| 6.58 | -2 |
| 7.58 | -1 |
| 9.58 | -1 |